Computed bond dissociation enthalpies of CC(Br)CCC=O (gas phase, 298.15 K, ±0.4 kcal/mol)

bond	radicals formed	bond dissociation enthalpy (kcal/mol)
C-Br	C[CH]CCC=O + bromine atom ([Br])	72.3
C-C	[CH2]C(C)Br + [CH2]C=O	81.8
C-C	[CH2]CC(C)Br + formyl radical ([CH]=O)	84.8
C-H	CC(Br)CC[C]=O + hydrogen atom ([H])	89.9
C-C	C[CH]Br + [CH2]CC=O	89.9
C-C	methyl radical ([CH3]) + O=CCC[CH]Br	90.2
C-H	CC(Br)C[CH]C=O + hydrogen atom ([H])	91.9
C-H	CC(Br)[CH]CC=O + hydrogen atom ([H])	97.5
C-H	C[C](Br)CCC=O + hydrogen atom ([H])	97.9
C-H	[CH2]C(Br)CCC=O + hydrogen atom ([H])	99.9